Enthalpies of homolysis, computed (gas phase, 298.15 K, from a machine-learned potential, ±0.6 kcal/mol):

Nc1cccc(C(=O)CC=O)c1

| bond | radicals formed | enthalpy of homolysis (kcal/mol) |
| --- | --- | --- |
| C-C | Nc1cccc([C]=O)c1 + [CH2]C=O | 75.7 |
| C-C | [CH2]C(=O)c1cccc(N)c1 + [CH]=O | 76.4 |
| C-H | Nc1cccc(C(=O)C[C]=O)c1 + [H] | 89.6 |
| C-H | Nc1cccc(C(=O)[CH]C=O)c1 + [H] | 89.7 |
| N-H | [NH]c1cccc(C(=O)CC=O)c1 + [H] | 92.2 |
| C-C | Nc1c[c]ccc1 + O=[C]CC=O | 99.1 |
| C-N | [NH2] + O=CCC(=O)c1c[c]ccc1 | 104.8 |
| C-H | Nc1c[c]cc(C(=O)CC=O)c1 + [H] | 112.6 |
| C-H | Nc1[c]c(C(=O)CC=O)ccc1 + [H] | 112.9 |
| C-H | Nc1cc[c]c(C(=O)CC=O)c1 + [H] | 113.1 |
| C-H | Nc1[c]ccc(C(=O)CC=O)c1 + [H] | 113.3 |

Nc1cccc(C(=O)CCO)c1

| bond | radicals formed | enthalpy of homolysis (kcal/mol) |
| --- | --- | --- |
| C-C | [CH2]C(=O)c1cccc(N)c1 + [CH2]O | 83.6 |
| C-C | Nc1cccc([C]=O)c1 + [CH2]CO | 86.9 |
| N-H | [NH]c1cccc(C(=O)CCO)c1 + [H] | 92.0 |
| C-H | Nc1cccc(C(=O)[CH]CO)c1 + [H] | 94.1 |
| C-H | Nc1cccc(C(=O)C[CH]O)c1 + [H] | 95.1 |
| C-O | [CH2]CC(=O)c1cccc(N)c1 + [OH] | 96.5 |
| C-C | Nc1c[c]ccc1 + O=[C]CCO | 99.6 |
| C-N | [NH2] + O=C(CCO)c1c[c]ccc1 | 104.8 |
| O-H | Nc1cccc(C(=O)CC[O])c1 + [H] | 108.1 |
| C-H | Nc1c[c]cc(C(=O)CCO)c1 + [H] | 112.8 |
| C-H | Nc1[c]c(C(=O)CCO)ccc1 + [H] | 112.9 |
| C-H | Nc1cc[c]c(C(=O)CCO)c1 + [H] | 113.0 |
| C-H | Nc1[c]ccc(C(=O)CCO)c1 + [H] | 113.3 |

O=C(CBr)c1cccc(C(F)(F)F)c1

| bond | radicals formed | enthalpy of homolysis (kcal/mol) |
| --- | --- | --- |
| C-Br | [CH2]C(=O)c1cccc(C(F)(F)F)c1 + [Br] | 62.2 |
| C-C | O=[C]c1cccc(C(F)(F)F)c1 + [CH2]Br | 81.8 |
| C-H | O=C([CH]Br)c1cccc(C(F)(F)F)c1 + [H] | 92.1 |
| C-C | O=[C]CBr + FC(F)(F)c1c[c]ccc1 | 96.9 |
| C-C | O=C(CBr)c1c[c]ccc1 + F[C](F)F | 109.9 |
| C-H | O=C(CBr)c1[c]ccc(C(F)(F)F)c1 + [H] | 112.7 |
| C-H | O=C(CBr)c1[c]c(C(F)(F)F)ccc1 + [H] | 113.3 |
| C-H | O=C(CBr)c1c[c]cc(C(F)(F)F)c1 + [H] | 113.6 |
| C-H | O=C(CBr)c1cc[c]c(C(F)(F)F)c1 + [H] | 114.4 |
| C-F | O=C(CBr)c1cccc([C](F)F)c1 + [F] | 119.1 |

O=C(CBr)c1cccc(C2CC2)c1

| bond | radicals formed | enthalpy of homolysis (kcal/mol) |
| --- | --- | --- |
| C-Br | [CH2]C(=O)c1cccc(C2CC2)c1 + [Br] | 61.7 |
| C-C | O=[C]c1cccc(C2CC2)c1 + [CH2]Br | 80.4 |
| C-H | O=C([CH]Br)c1cccc(C2CC2)c1 + [H] | 90.9 |
| C-C | O=[C]CBr + [c]1cccc(C2CC2)c1 | 96.6 |
| C-H | O=C(CBr)c1cccc([C]2CC2)c1 + [H] | 97.1 |
| C-H | O=C(CBr)c1cccc(C2[CH]C2)c1 + [H] | 108.4 |
| C-H | O=C(CBr)c1[c]c(C2CC2)ccc1 + [H] | 110.2 |
| C-H | O=C(CBr)c1cc[c]c(C2CC2)c1 + [H] | 111.6 |
| C-H | O=C(CBr)c1c[c]cc(C2CC2)c1 + [H] | 111.9 |
| C-C | O=C(CBr)c1c[c]ccc1 + [CH]1CC1 | 112.4 |
| C-H | O=C(CBr)c1[c]ccc(C2CC2)c1 + [H] | 112.4 |

O=C(CBr)c1cccc(CO)c1

| bond | radicals formed | enthalpy of homolysis (kcal/mol) |
| --- | --- | --- |
| C-Br | [CH2]C(=O)c1cccc(CO)c1 + [Br] | 62.6 |
| C-C | O=[C]c1cccc(CO)c1 + [CH2]Br | 81.5 |
| C-O | [CH2]c1cccc(C(=O)CBr)c1 + [OH] | 81.7 |
| C-H | O=C(CBr)c1cccc([CH]O)c1 + [H] | 83.2 |
| C-H | O=C([CH]Br)c1cccc(CO)c1 + [H] | 91.9 |
| C-C | O=[C]CBr + OCc1c[c]ccc1 | 97.3 |
| C-C | O=C(CBr)c1c[c]ccc1 + [CH2]O | 99.6 |
| O-H | [O]Cc1cccc(C(=O)CBr)c1 + [H] | 105.2 |
| C-H | O=C(CBr)c1[c]ccc(CO)c1 + [H] | 112.3 |
| C-H | O=C(CBr)c1[c]c(CO)ccc1 + [H] | 112.4 |
| C-H | O=C(CBr)c1cc[c]c(CO)c1 + [H] | 112.8 |
| C-H | O=C(CBr)c1c[c]cc(CO)c1 + [H] | 112.9 |

O=C(CBr)c1cccc(Cc2ccccc2)c1

| bond | radicals formed | enthalpy of homolysis (kcal/mol) |
| --- | --- | --- |
| C-Br | [CH2]C(=O)c1cccc(Cc2ccccc2)c1 + [Br] | 63.0 |
| C-C | O=[C]c1cccc(Cc2ccccc2)c1 + [CH2]Br | 81.8 |
| C-H | O=C(CBr)c1cccc([CH]c2ccccc2)c1 + [H] | 82.9 |
| C-C | [CH2]c1cccc(C(=O)CBr)c1 + [c]1ccccc1 | 91.5 |
| C-C | O=C(CBr)c1c[c]ccc1 + [CH2]c1ccccc1 | 91.7 |
| C-H | O=C([CH]Br)c1cccc(Cc2ccccc2)c1 + [H] | 92.0 |
| C-C | O=[C]CBr + [c]1cccc(Cc2ccccc2)c1 | 97.9 |
| C-H | O=C(CBr)c1[c]c(Cc2ccccc2)ccc1 + [H] | 111.5 |
| C-H | O=C(CBr)c1cc[c]c(Cc2ccccc2)c1 + [H] | 112.6 |
| C-H | O=C(CBr)c1cccc(Cc2[c]cccc2)c1 + [H] | 112.7 |
| C-H | O=C(CBr)c1[c]ccc(Cc2ccccc2)c1 + [H] | 112.7 |
| C-H | O=C(CBr)c1c[c]cc(Cc2ccccc2)c1 + [H] | 112.7 |
| C-H | O=C(CBr)c1cccc(Cc2c[c]ccc2)c1 + [H] | 112.8 |
| C-H | O=C(CBr)c1cccc(Cc2cc[c]cc2)c1 + [H] | 113.0 |

O=C(CC(F)(F)F)c1cccc(C2CC2)c1

| bond | radicals formed | enthalpy of homolysis (kcal/mol) |
| --- | --- | --- |
| C-C | O=[C]c1cccc(C2CC2)c1 + [CH2]C(F)(F)F | 83.4 |
| C-C | [CH2]C(=O)c1cccc(C2CC2)c1 + F[C](F)F | 91.9 |
| C-H | O=C(CC(F)(F)F)c1cccc([C]2CC2)c1 + [H] | 98.1 |
| C-H | O=C([CH]C(F)(F)F)c1cccc(C2CC2)c1 + [H] | 98.4 |
| C-C | O=[C]CC(F)(F)F + [c]1cccc(C2CC2)c1 | 98.7 |
| C-H | O=C(CC(F)(F)F)c1cccc(C2[CH]C2)c1 + [H] | 108.4 |
| C-H | O=C(CC(F)(F)F)c1[c]c(C2CC2)ccc1 + [H] | 111.4 |
| C-H | O=C(CC(F)(F)F)c1[c]ccc(C2CC2)c1 + [H] | 112.1 |
| C-H | O=C(CC(F)(F)F)c1cc[c]c(C2CC2)c1 + [H] | 112.8 |
| C-H | O=C(CC(F)(F)F)c1c[c]cc(C2CC2)c1 + [H] | 113.0 |
| C-C | O=C(CC(F)(F)F)c1c[c]ccc1 + [CH]1CC1 | 113.5 |
| C-F | O=C(C[C](F)F)c1cccc(C2CC2)c1 + [F] | 126.6 |

O=C(CC(F)(F)F)c1cccc(CO)c1

| bond | radicals formed | enthalpy of homolysis (kcal/mol) |
| --- | --- | --- |
| C-O | [CH2]c1cccc(C(=O)CC(F)(F)F)c1 + [OH] | 81.7 |
| C-H | O=C(CC(F)(F)F)c1cccc([CH]O)c1 + [H] | 82.7 |
| C-C | O=[C]c1cccc(CO)c1 + [CH2]C(F)(F)F | 83.2 |
| C-C | [CH2]C(=O)c1cccc(CO)c1 + F[C](F)F | 91.6 |
| C-C | O=[C]CC(F)(F)F + OCc1c[c]ccc1 | 98.1 |
| C-H | O=C([CH]C(F)(F)F)c1cccc(CO)c1 + [H] | 98.3 |
| C-C | O=C(CC(F)(F)F)c1c[c]ccc1 + [CH2]O | 99.4 |
| O-H | [O]Cc1cccc(C(=O)CC(F)(F)F)c1 + [H] | 105.0 |
| C-H | O=C(CC(F)(F)F)c1[c]ccc(CO)c1 + [H] | 111.8 |
| C-H | O=C(CC(F)(F)F)c1[c]c(CO)ccc1 + [H] | 112.4 |
| C-H | O=C(CC(F)(F)F)c1cc[c]c(CO)c1 + [H] | 112.8 |
| C-H | O=C(CC(F)(F)F)c1c[c]cc(CO)c1 + [H] | 112.9 |
| C-F | O=C(C[C](F)F)c1cccc(CO)c1 + [F] | 126.5 |